# Conformers of O=C(O)[C@@H](NF)B(O)O (computed, gas phase, atoms numbered as in the SMILES, hydrogens last, machine-learned potential, ±0.4 kJ/mol)

{"conformer": "1", "shape": "O1-C2-O3-H10 -3°; O1-C2-C4-N5 -28°; C2-C4-N5-F6 -72°; C2-C4-B7-O8 35°; C4-B7-O8-H13 178°", "energy_above_the_lowest_kj_per_mol": 0.00}
{"conformer": "2", "shape": "O1-C2-O3-H10 0°; O1-C2-C4-N5 -172°; C2-C4-N5-F6 -81°; C2-C4-B7-O8 -154°; C4-B7-O8-H13 -177°; hydrogen bond O9-H···O1 1.94 Å", "energy_above_the_lowest_kj_per_mol": 1.00}